Enthalpies of homolysis, computed (gas phase, 298.15 K, some bonds left out, ±0.5 kcal/mol)

COc1nc(O)c[nH]1

bond: radicals formed; enthalpy of homolysis (kcal/mol)
C-O: COc1n[c]c[nH]1 + [OH] (hydroxyl radical); 116.9
C-H: COc1nc(O)[c][nH]1 + [H] (hydrogen atom); 113.0
C-O: C[O] (methoxy radical) + Oc1c[nH][c]n1; 110.0
C-H: [CH2]Oc1nc(O)c[nH]1 + [H] (hydrogen atom); 99.1
N-H: COC1=NC(O)=C[N]1 + [H] (hydrogen atom); 79.0
O-H: COc1nc([O])c[nH]1 + [H] (hydrogen atom); 76.9
C-O: [CH3] (methyl radical) + [O]c1nc(O)c[nH]1; 48.7

COc1nc(S)c[nH]1

C-H: COc1nc(S)[c][nH]1 + [H] (hydrogen atom); 116.5
C-O: C[O] (methoxy radical) + Sc1c[nH][c]n1; 110.1
C-H: [CH2]Oc1nc(S)c[nH]1 + [H] (hydrogen atom); 99.4
C-S: COc1n[c]c[nH]1 + [SH] (sulfanyl radical); 93.0
N-H: COC1=NC(S)=C[N]1 + [H] (hydrogen atom); 81.9
S-H: COc1nc([S])c[nH]1 + [H] (hydrogen atom); 75.7
C-O: [CH3] (methyl radical) + [O]c1nc(S)c[nH]1; 53.2

COc1ncc[nH]1

C-H: COc1nc[c][nH]1 + [H] (hydrogen atom); 120.6
C-H: COc1n[c]c[nH]1 + [H] (hydrogen atom); 117.9
C-O: C[O] (methoxy radical) + [c]1ncc[nH]1; 109.8
C-H: [CH2]Oc1ncc[nH]1 + [H] (hydrogen atom); 99.2
N-H: COC1=NC=C[N]1 + [H] (hydrogen atom); 87.3
C-O: [CH3] (methyl radical) + [O]c1ncc[nH]1; 55.9

CSc1c[nH]c(C)n1

C-H: CSc1[c][nH]c(C)n1 + [H] (hydrogen atom); 121.0
C-C: CSc1c[nH][c]n1 + [CH3] (methyl radical); 109.6
C-H: [CH2]Sc1c[nH]c(C)n1 + [H] (hydrogen atom); 94.7
C-S: C[S] + Cc1n[c]c[nH]1; 91.5
C-H: [CH2]c1nc(SC)c[nH]1 + [H] (hydrogen atom); 89.1
N-H: CSC1=C[N]C(C)=N1 + [H] (hydrogen atom); 83.8
C-S: [CH3] (methyl radical) + Cc1nc([S])c[nH]1; 64.5

CSc1nc(N)c[nH]1

C-H: CSc1nc(N)[c][nH]1 + [H] (hydrogen atom); 108.8
C-N: CSc1n[c]c[nH]1 + [NH2] (amino radical); 108.2
C-H: [CH2]Sc1nc(N)c[nH]1 + [H] (hydrogen atom); 95.2
C-S: C[S] + Nc1c[nH][c]n1; 91.8
N-H: CSc1nc([NH])c[nH]1 + [H] (hydrogen atom); 84.6
N-H: CSC1=NC(N)=C[N]1 + [H] (hydrogen atom); 76.1
C-S: [CH3] (methyl radical) + Nc1c[nH]c([S])n1; 59.1

CSc1nc(O)c[nH]1

C-O: CSc1n[c]c[nH]1 + [OH] (hydroxyl radical); 116.8
C-H: CSc1nc(O)[c][nH]1 + [H] (hydrogen atom); 113.8
C-H: [CH2]Sc1nc(O)c[nH]1 + [H] (hydrogen atom); 95.4
C-S: C[S] + Oc1c[nH][c]n1; 91.9
N-H: CSC1=NC(O)=C[N]1 + [H] (hydrogen atom); 79.2
O-H: CSc1nc([O])c[nH]1 + [H] (hydrogen atom); 79.1
C-S: [CH3] (methyl radical) + Oc1c[nH]c([S])n1; 59.9

Cc1c[nH]c(Br)n1

C-H: Cc1[c][nH]c(Br)n1 + [H] (hydrogen atom); 120.4
C-C: [CH3] (methyl radical) + Brc1n[c]c[nH]1; 110.3
C-H: [CH2]c1c[nH]c(Br)n1 + [H] (hydrogen atom); 91.0
C-Br: Cc1c[nH][c]n1 + [Br] (bromine atom); 83.9

Cc1c[nH]c(C)n1

C-H: Cc1[c][nH]c(C)n1 + [H] (hydrogen atom); 120.0
C-C: Cc1c[nH][c]n1 + [CH3] (methyl radical); 109.5
C-C: [CH3] (methyl radical) + Cc1n[c]c[nH]1; 109.5
C-H: [CH2]c1c[nH]c(C)n1 + [H] (hydrogen atom); 90.5
C-H: [CH2]c1nc(C)c[nH]1 + [H] (hydrogen atom); 89.4